A distorted molecule, calculated forces (eV/Å, ±0.009) and positions (Å). Atoms in the order of the SMILES, hydrogens last

# CC(=O)O[C@H](N)C(=O)O

Energy above the relaxed shape: 2.974 eV

C1: force (-3.857, -2.025, 0.813); at (0.877, 2.465, 0.518)
C2: force (-0.127, 18.241, -19.465); at (0.308, 0.936, 0.630)
O3: force (2.285, -15.963, 22.097); at (0.401, 0.353, 1.466)
O4: force (-1.670, 0.605, -3.321); at (-0.245, 0.631, -0.517)
C5: force (1.785, 1.385, 2.863); at (-0.600, -0.721, -0.780)
N6: force (0.016, -0.632, -0.791); at (-1.601, -1.219, 0.111)
C7: force (-2.416, -4.510, 0.217); at (0.761, -1.443, -0.656)
O8: force (0.375, 0.846, 0.012); at (1.856, -1.115, -0.931)
O9: force (2.412, 1.729, -0.680); at (0.447, -2.792, -0.303)
H10: force (2.908, -0.198, -2.098); at (1.695, 2.463, -0.065)
H11: force (-0.101, 0.521, 0.746); at (1.147, 2.756, 1.503)
H12: force (0.203, 0.056, 0.530); at (0.118, 3.072, 0.011)
H13: force (-0.511, -0.099, -2.283); at (-0.959, -0.748, -1.742)
H14: force (0.382, 0.051, 1.469); at (-1.353, -0.941, 1.020)
H15: force (-0.421, 0.069, -0.435); at (-2.486, -0.786, -0.064)
H16: force (-1.261, -0.077, 0.325); at (-0.470, -2.791, -0.080)